Geometry and vibrations (calculated, isolated molecules, Å, at the energy minimum)

[SiH3][C@@H](Br)CCc1ccccc1, C9H13BrSi

Vibrational wavenumbers, cm⁻¹: 28, 43, 56, 130, 143, 155, 183, 240, 310, 361, 398, 412, 491, 499, 575, 628, 631, 671, 713, 764, 780, 792, 862, 877, 933, 939, 956, 958, 962, 989, 1005, 1006, 1019, 1050, 1092, 1103, 1143, 1172, 1182, 1199, 1206, 1235, 1310, 1331, 1355, 1373, 1388, 1472, 1487, 1496, 1533, 1632, 1654, 2237, 2266, 2278, 3012, 3048, 3070, 3088, 3101, 3164, 3174, 3186, 3196, 3208
Zero-point energy: 5.204 eV
Entropy at 298.15 K (vibrations below 60 cm^-1 counted as 60): 461.3 J/(mol K)
Rotational constants (GHz): 1.146, 0.379, 0.339

24
[SiH3][C@@H](Br)CCc1ccccc1
H 0.167 -4.161 1.342
C -0.498 1.205 -1.377
Br 0.963 1.469 -2.670
H -1.806 3.431 -2.293
H -3.169 1.751 -1.233
H -0.601 0.121 -1.316
H 1.964 1.261 0.040
H -0.836 -2.510 2.890
C -0.208 -2.177 2.075
C 0.040 -0.821 1.901
C 0.356 -3.105 1.206
H -1.002 1.663 0.626
C 0.855 -0.369 0.861
H -2.305 1.366 -3.453
C 1.168 -2.668 0.167
H 1.250 1.592 1.611
H 2.045 -0.970 -0.816
C 1.075 1.104 0.651
H 0.064 2.851 -0.117
H -0.398 -0.102 2.584
Si -2.027 1.981 -2.144
C 1.414 -1.309 -0.003
C -0.125 1.780 -0.021
H 1.613 -3.384 -0.511

[SiH3]CC[C@@H](Br)c1ccco1, C7H11BrOSi

Vibrational wavenumbers, cm⁻¹: 45, 56, 71, 97, 102, 152, 205, 227, 266, 295, 472, 521, 606, 609, 634, 684, 718, 754, 775, 789, 828, 882, 899, 937, 947, 961, 966, 969, 1031, 1038, 1056, 1100, 1147, 1174, 1189, 1219, 1252, 1287, 1309, 1358, 1374, 1426, 1458, 1496, 1542, 1637, 2246, 2249, 2253, 3026, 3056, 3073, 3103, 3125, 3260, 3271, 3294
Zero-point energy: 4.371 eV
Entropy at 298.15 K (vibrations below 60 cm^-1 counted as 60): 457.4 J/(mol K)
Rotational constants (GHz): 0.801, 0.556, 0.361

21
[SiH3]CC[C@@H](Br)c1ccco1
H -0.136 2.568 2.678
H -3.503 -0.651 -0.818
H -0.821 -0.988 0.489
Br 1.685 1.793 -2.201
C 1.075 0.349 -0.997
C 1.187 0.790 0.404
H 2.935 -0.140 1.296
H 2.107 1.252 3.515
H 1.788 -0.453 -1.168
C 0.531 1.899 2.167
H -0.317 -0.324 -2.466
C -0.330 -0.067 -1.407
H -0.993 0.792 -1.292
H -2.613 -2.146 -2.468
C 2.078 0.503 1.388
C -0.831 -1.248 -0.572
O 0.231 1.641 0.867
Si -2.566 -1.771 -1.040
H -0.160 -2.103 -0.688
C 1.648 1.231 2.543
H -2.997 -2.926 -0.227

[SiH3]CC[C@@H]([SiH3])Br, C3H11BrSi2

Vibrational wavenumbers, cm⁻¹: 54, 88, 99, 148, 151, 164, 214, 285, 344, 496, 522, 602, 644, 668, 744, 764, 829, 932, 940, 951, 958, 962, 965, 970, 1022, 1064, 1123, 1149, 1207, 1273, 1337, 1381, 1458, 1480, 2237, 2242, 2247, 2255, 2269, 2279, 3007, 3031, 3056, 3083, 3088
Zero-point energy: 3.396 eV
Entropy at 298.15 K (vibrations below 60 cm^-1 counted as 60): 420.6 J/(mol K)
Rotational constants (GHz): 1.952, 0.693, 0.533

17
[SiH3]CC[C@@H]([SiH3])Br
H -0.432 -0.663 -1.860
Si 1.583 -2.016 -1.306
H 0.503 -0.395 1.031
H 2.596 -1.067 -1.816
C 0.170 0.048 0.089
H 0.313 3.085 1.234
H -1.909 0.256 0.625
H -1.384 1.359 -0.631
C -1.081 0.896 0.312
H 1.328 -3.057 -2.316
H 0.987 0.689 -0.261
C 0.005 -1.060 -0.944
H -0.562 1.618 2.913
H 2.067 -2.620 -0.051
Br -1.306 -2.388 -0.326
Si -0.838 2.233 1.598
H -2.042 3.080 1.706